# Calculated acidities (isolated molecules, 298.15 K, machine-learned potential, ±1.8 kJ/mol)

## O=C(CC(F)(F)F)OO

ion formed	atom	deprotonation enthalpy (kJ/mol)
O=C([CH-]C(F)(F)F)OO	C	1420
O=C(CC(F)(F)F)O[O-]	O	1434

## O=C(CC1CC1)OO

ion formed	atom	deprotonation enthalpy (kJ/mol)
O=C(CC1CC1)O[O-]	O	1480
O=C([CH-]C1CC1)OO	C	1497

## O=C(CCCO)OO

ion formed	atom	deprotonation enthalpy (kJ/mol)
O=C([CH-]CCO)OO	C	1466
O=C(CCCO)O[O-]	O	1474

## O=C(CCCl)OO

ion formed	atom	deprotonation enthalpy (kJ/mol)
O=C(CCCl)O[O-]	O	1453

## O=C(CCF)OO

ion formed	atom	deprotonation enthalpy (kJ/mol)
O=C([CH-]CF)OO	C	1456
O=C(CCF)O[O-]	O	1460

## O=C(CF)OO

ion formed	atom	deprotonation enthalpy (kJ/mol)
O=C(CF)O[O-]	O	1441
O=C([CH-]F)OO	C	1492

## O=C(CO)OO

ion formed	atom	deprotonation enthalpy (kJ/mol)
O=C(CO)O[O-]	O	1427
O=C([CH-]O)OO	C	1496

## O=C(CS)OO

ion formed	atom	deprotonation enthalpy (kJ/mol)
O=C(C[S-])OO	S	1420
O=C(CS)O[O-]	O	1448
O=C([CH-]S)OO	C	1454